## Tautomeric equilibria, calculated (gas phase, 298.15 K, ±2 kJ/mol)

tautomer A                      tautomer B                      ΔH (A to B) (kJ/mol)  ΔG (A to B) (kJ/mol)
COC(NC(=O)c1ccccc1)C(C)C        COC(N=C(O)c1ccccc1)C(C)C        44.7                  48.7
CC(=O)CC1CCC=CC1CF              CC(O)=CC1CCC=CC1CF              35.2                  37.2
CC(=O)CC1CCC=CC1CF              C=C(O)CC1CCC=CC1CF              51.7                  51.3
NC(=O)c1coc(C=O)n1              N=C(O)c1coc(C=O)n1              52.1                  53.7
C=Cc1cc(OC(C)=O)cc(C(F)(F)F)n1  C=Cc1cc(OC(=C)O)cc(C(F)(F)F)n1  102.4                 104.7